Calculated tautomers (isolated molecules, 298.15 K, ±0.5 kcal/mol)

tautomer A,tautomer B,ΔH (A to B) (kcal/mol),ΔG (A to B) (kcal/mol)
C=CC=C(CCl)C(=O)CC(=O)O,C=CC=C(CCl)C(=O)C=C(O)O,4.6,5.5
C=CC=C(CCl)C(=O)CC(=O)O,C=CC=C(CCl)C(O)=CC(=O)O,-3.0,-2.0